Vibrations, computed (gas phase, harmonic)

C(=N/[C@H]1CCCCNC1)/[C@H]1CCC[C@H]2OCC[C@@H]3CCN[C@]32CC1, C20H35N3O:

Harmonic vibrations (cm^-1): 12, 20, 42, 63, 86, 94, 109, 148, 151, 171, 188, 204, 213, 226, 254, 259, 276, 310, 313, 322, 332, 357, 380, 402, 412, 424, 436, 450, 465, 494, 507, 522, 550, 560, 582, 599, 636, 679, 695, 730, 747, 759, 804, 815, 830, 836, 838, 859, 875, 879, 881, 896, 909, 921, 932, 947, 952, 972, 984, 1004, 1014, 1016, 1018, 1037, 1040, 1044, 1054, 1058, 1075, 1093, 1104, 1104, 1118, 1123, 1129, 1132, 1151, 1152, 1169, 1175, 1183, 1192, 1197, 1218, 1229, 1244, 1254, 1256, 1264, 1268, 1277, 1287, 1294, 1303, 1304, 1309, 1317, 1320, 1326, 1332, 1344, 1349, 1351, 1362, 1371, 1378, 1381, 1386, 1389, 1390, 1396, 1397, 1402, 1407, 1414, 1416, 1421, 1425, 1430, 1461, 1480, 1481, 1487, 1490, 1492, 1492, 1496, 1498, 1501, 1504, 1506, 1510, 1513, 1517, 1525, 1694, 2959, 2970, 2984, 2993, 3007, 3011, 3024, 3027, 3028, 3028, 3032, 3033, 3037, 3046, 3047, 3048, 3051, 3059, 3061, 3066, 3067, 3069, 3072, 3075, 3078, 3083, 3086, 3088, 3090, 3094, 3096, 3116, 3119, 3503, 3557
Zero-point energy: 1425.1 kJ/mol
Entropy at 298.15 K (vibrations below 60 cm^-1 counted as 60): 632.9 J/(mol K)
Rotational constants (GHz): 0.378, 0.134, 0.127

C(=N/[C@H]1CCCCNC1)/[C@@H]1CCC[C@H]2OCC[C@@H]3CCN[C@@]32CC1, C20H35N3O:

Harmonic vibrations (cm^-1): 14, 29, 37, 63, 69, 106, 125, 134, 150, 157, 172, 202, 230, 240, 250, 254, 283, 286, 300, 321, 338, 342, 366, 384, 392, 427, 432, 435, 472, 482, 495, 525, 531, 568, 577, 592, 637, 667, 697, 712, 749, 776, 788, 799, 818, 827, 828, 867, 875, 887, 893, 895, 903, 912, 922, 932, 944, 971, 979, 994, 1007, 1019, 1028, 1038, 1046, 1052, 1057, 1061, 1069, 1088, 1096, 1102, 1105, 1109, 1122, 1136, 1144, 1150, 1158, 1173, 1180, 1195, 1206, 1221, 1228, 1234, 1244, 1251, 1256, 1260, 1272, 1278, 1292, 1295, 1304, 1306, 1312, 1319, 1330, 1337, 1341, 1347, 1349, 1353, 1359, 1370, 1372, 1381, 1384, 1387, 1392, 1392, 1398, 1400, 1404, 1406, 1411, 1422, 1424, 1451, 1475, 1486, 1489, 1490, 1494, 1494, 1495, 1500, 1507, 1510, 1512, 1513, 1514, 1518, 1542, 1702, 2967, 2983, 2996, 3016, 3022, 3023, 3025, 3026, 3027, 3028, 3034, 3035, 3036, 3040, 3041, 3050, 3054, 3062, 3065, 3066, 3069, 3070, 3071, 3074, 3074, 3078, 3081, 3082, 3087, 3091, 3096, 3103, 3110, 3532, 3540
Zero-point energy: 1422.8 kJ/mol
Entropy at 298.15 K (vibrations below 60 cm^-1 counted as 60): 637.8 J/(mol K)
Rotational constants (GHz): 0.467, 0.113, 0.098

C(=N/[C@H]1CCCCS1)/c1ccccc1, C12H15NS:

Harmonic vibrations (cm^-1): 37, 52, 77, 101, 149, 199, 208, 282, 324, 358, 368, 410, 422, 449, 485, 545, 604, 625, 674, 689, 712, 740, 771, 804, 836, 857, 869, 896, 919, 947, 967, 981, 991, 998, 1013, 1018, 1050, 1056, 1092, 1102, 1116, 1163, 1174, 1179, 1202, 1221, 1272, 1279, 1298, 1320, 1335, 1344, 1358, 1378, 1392, 1402, 1416, 1469, 1478, 1482, 1486, 1498, 1529, 1625, 1649, 1681, 3026, 3028, 3039, 3045, 3057, 3073, 3078, 3088, 3094, 3116, 3173, 3183, 3191, 3200, 3209
Zero-point energy: 646.1 kJ/mol
Entropy at 298.15 K (vibrations below 60 cm^-1 counted as 60): 463.9 J/(mol K)
Rotational constants (GHz): 1.587, 0.321, 0.294

C(=N\[C@H]1CCCCS1)/c1ccccc1, C12H15NS:

Harmonic vibrations (cm^-1): 30, 51, 83, 110, 143, 196, 225, 285, 304, 352, 354, 410, 411, 469, 477, 505, 597, 626, 650, 680, 704, 726, 772, 812, 838, 864, 876, 897, 936, 949, 964, 995, 997, 1010, 1017, 1022, 1046, 1056, 1088, 1100, 1114, 1151, 1173, 1180, 1190, 1246, 1265, 1274, 1293, 1311, 1328, 1338, 1350, 1376, 1387, 1391, 1397, 1471, 1476, 1485, 1488, 1500, 1531, 1630, 1652, 1704, 3028, 3030, 3036, 3040, 3042, 3056, 3075, 3084, 3096, 3104, 3172, 3184, 3195, 3206, 3211
Zero-point energy: 645.3 kJ/mol
Entropy at 298.15 K (vibrations below 60 cm^-1 counted as 60): 464.8 J/(mol K)
Rotational constants (GHz): 1.383, 0.299, 0.282

C(=N\[C@H]1CCCNC1)/c1n[nH]c2c1CCN2, C11H17N5:

Harmonic vibrations (cm^-1): 26, 49, 50, 103, 121, 148, 224, 232, 241, 248, 290, 363, 385, 422, 446, 460, 470, 481, 536, 572, 611, 661, 688, 707, 736, 782, 806, 835, 869, 875, 892, 898, 946, 947, 981, 992, 1007, 1025, 1070, 1079, 1092, 1116, 1123, 1133, 1152, 1176, 1186, 1200, 1224, 1232, 1248, 1288, 1295, 1301, 1316, 1319, 1339, 1347, 1362, 1375, 1380, 1396, 1422, 1427, 1442, 1483, 1488, 1495, 1502, 1504, 1514, 1517, 1535, 1595, 1634, 1701, 2932, 2950, 2975, 3030, 3034, 3040, 3042, 3049, 3080, 3083, 3084, 3092, 3112, 3124, 3541, 3557, 3692
Zero-point energy: 751.0 kJ/mol
Entropy at 298.15 K (vibrations below 60 cm^-1 counted as 60): 493.9 J/(mol K)
Rotational constants (GHz): 1.379, 0.215, 0.201

C(=N/[C@H]1CCCO1)/c1cccc2csnc12, C12H12N2OS:

Harmonic vibrations (cm^-1): 30, 57, 77, 88, 132, 158, 188, 193, 265, 307, 375, 419, 448, 469, 509, 524, 558, 587, 604, 624, 712, 748, 757, 771, 802, 827, 836, 871, 882, 888, 910, 920, 944, 955, 966, 972, 995, 1001, 1037, 1070, 1077, 1108, 1146, 1167, 1184, 1203, 1221, 1266, 1282, 1328, 1329, 1341, 1354, 1360, 1383, 1397, 1402, 1425, 1456, 1483, 1498, 1536, 1542, 1576, 1650, 1679, 3035, 3047, 3065, 3077, 3101, 3120, 3130, 3139, 3188, 3200, 3208, 3244
Zero-point energy: 582.7 kJ/mol
Entropy at 298.15 K (vibrations below 60 cm^-1 counted as 60): 481.2 J/(mol K)
Rotational constants (GHz): 1.221, 0.247, 0.215